**Enthalpies of homolysis of O=S(=O)(O)OC=CCl, calculated (gas phase, 298.15 K, machine-learned potential, ±0.5 kcal/mol)**

bond	radicals formed	enthalpy of homolysis (kcal/mol)
O-S	O=[S](=O)O + [O]C=CCl	54.1
O-S	O=[S](=O)OC=CCl + [OH] (hydroxyl radical)	92.7
C-Cl	[CH]=COS(=O)(=O)O + [Cl] (chlorine atom)	95.5
C-O	[O]S(=O)(=O)O + [CH]=CCl	98.6
O-H	[O]S(=O)(=O)OC=CCl + [H] (hydrogen atom)	110.3
C-H	O=S(=O)(O)OC=[C]Cl + [H] (hydrogen atom)	111.6
C-H	O=S(=O)(O)O[C]=CCl + [H] (hydrogen atom)	112.9